Bond strengths (calculated, gas phase, 298.15 K, ±1.8 kJ/mol)

CP(C)(=O)CF:

bond: radicals formed, bond dissociation enthalpy (kJ/mol)
C-F: [CH2]P(C)(C)=O + [F] (fluorine atom), 451.2
C-H: [CH2]P(C)(=O)CF + [H] (hydrogen atom), 432.0
C-H: CP(C)(=O)[CH]F + [H] (hydrogen atom), 410.1
C-P: [CH3] (methyl radical) + C[P](=O)CF, 367.5
C-P: C[P](C)=O + [CH2]F, 343.8

CP(C)(=O)CN:

C-H: [CH2]P(C)(=O)CN + [H] (hydrogen atom), 430.5
N-H: CP(C)(=O)C[NH] + [H] (hydrogen atom), 415.6
C-H: CP(C)(=O)[CH]N + [H] (hydrogen atom), 363.2
C-P: [CH3] (methyl radical) + C[P](=O)CN, 361.7
C-N: [CH2]P(C)(C)=O + [NH2] (amino radical), 354.7
C-P: C[P](C)=O + [CH2]N, 321.5

CP(C)(=O)CS(C)(=O)=O:

C-H: [CH2]S(=O)(=O)CP(C)(C)=O + [H] (hydrogen atom), 436.5
C-H: [CH2]P(C)(=O)CS(C)(=O)=O + [H] (hydrogen atom), 431.2
C-H: CP(C)(=O)[CH]S(C)(=O)=O + [H] (hydrogen atom), 427.6
C-P: C[P](C)=O + [CH2]S(C)(=O)=O, 372.8
C-P: [CH3] (methyl radical) + C[P](=O)CS(C)(=O)=O, 363.0
C-S: CP(C)(=O)C[S](=O)=O + [CH3] (methyl radical), 307.7
C-S: [CH2]P(C)(C)=O + C[S](=O)=O, 306.0